Computed bond strengths (isolated molecules, 298.15 K, some bonds left out, from a machine-learned potential, ±2 kJ/mol)

**CCOc1cccc(CO)c1**

bond	radicals formed	bond dissociation enthalpy (kJ/mol)
C-O	[CH2]C + [O]c1cccc(CO)c1	282.3
C-O	[CH2]c1cccc(OCC)c1 + [OH]	341.1
C-H	CCOc1cccc([CH]O)c1 + [H]	348.3
C-C	[CH3] + [CH2]Oc1cccc(CO)c1	372.4
C-H	C[CH]Oc1cccc(CO)c1 + [H]	403.0
C-C	CCOc1c[c]ccc1 + [CH2]O	414.9
C-O	CC[O] + OCc1c[c]ccc1	428.1
C-H	[CH2]COc1cccc(CO)c1 + [H]	430.0
O-H	CCOc1cccc(C[O])c1 + [H]	439.2
C-H	CCOc1c[c]cc(CO)c1 + [H]	471.0
C-H	CCOc1[c]ccc(CO)c1 + [H]	473.2
C-H	CCOc1[c]c(CO)ccc1 + [H]	474.3
C-H	CCOc1cc[c]c(CO)c1 + [H]	475.7

**CCC(O)C(=O)OCN**

bond	radicals formed	bond dissociation enthalpy (kJ/mol)
C-C	[CH2]C + NCOC(=O)[CH]O	322.7
C-H	CC[C](O)C(=O)OCN + [H]	346.4
C-C	[CH3] + [CH2]C(O)C(=O)OCN	381.6
C-O	CCC(O)C([O])=O + [CH2]N	381.7
C-C	CC[CH]O + NCO[C]=O	381.8
C-O	CC[CH]C(=O)OCN + [OH]	385.5
C-N	[CH2]OC(=O)C(O)CC + [NH2]	387.3
C-H	CCC(O)C(=O)O[CH]N + [H]	413.4
C-H	C[CH]C(O)C(=O)OCN + [H]	424.8
C-H	[CH2]CC(O)C(=O)OCN + [H]	424.8
C-O	CCC(O)[C]=O + NC[O]	427.9
N-H	CCC(O)C(=O)OC[NH] + [H]	441.3
O-H	CCC([O])C(=O)OCN + [H]	463.7

**CC(C)(C)C(Cl)Cc1ccncc1**

bond	radicals formed	bond dissociation enthalpy (kJ/mol)
C-C	CC(C)(C)[CH]Cl + [CH2]c1ccncc1	316.3
C-C	[CH3] + C[C](C)C(Cl)Cc1ccncc1	353.1
C-C	C[C](C)C + Cl[CH]Cc1ccncc1	355.1
C-Cl	CC(C)(C)[CH]Cc1ccncc1 + [Cl]	355.7
C-H	CC(C)(C)C(Cl)[CH]c1ccncc1 + [H]	369.5
C-H	CC(C)(C)[C](Cl)Cc1ccncc1 + [H]	401.3
C-H	[CH2]C(C)(C)C(Cl)Cc1ccncc1 + [H]	424.7
C-C	[CH2]C(Cl)C(C)(C)C + [c]1ccncc1	424.7
C-H	CC(C)(C)C(Cl)Cc1c[c]ncc1 + [H]	448.9
C-H	CC(C)(C)C(Cl)Cc1[c]cncc1 + [H]	472.2

**NC1C(S)CSC1(N)O**

bond	radicals formed	bond dissociation enthalpy (kJ/mol)
C-S	NC1[CH]CSC1(N)O + [SH]	313.4
S-H	NC1C([S])CSC1(N)O + [H]	365.0
C-N	NC1[C](O)SCC1S + [NH2]	368.2
C-N	[NH2] + NC1(O)[CH]C(S)CS1	374.8
C-H	NC1C(S)[CH]SC1(N)O + [H]	382.9
C-H	N[C]1C(S)CSC1(N)O + [H]	386.8
C-O	N[C]1SCC(S)C1N + [OH]	390.1
C-H	NC1[C](S)CSC1(N)O + [H]	392.1
O-H	NC1C(S)CSC1(N)[O] + [H]	419.9
N-H	[NH]C1(O)SCC(S)C1N + [H]	424.8
N-H	[NH]C1C(S)CSC1(N)O + [H]	433.0

**NCc1cc(C(=O)O)no1**

bond	radicals formed	bond dissociation enthalpy (kJ/mol)
C-N	[NH2] + [CH2]c1cc(C(=O)O)no1	306.3
C-H	N[CH]c1cc(C(=O)O)no1 + [H]	334.8
N-H	[NH]Cc1cc(C(=O)O)no1 + [H]	422.2
C-C	[CH2]N + O=C(O)c1c[c]on1	440.4
C-C	NCc1c[c]no1 + O=[C]O	447.6
C-O	NCc1cc([C]=O)no1 + [OH]	459.6
O-H	NCc1cc(C([O])=O)no1 + [H]	466.8
C-H	NCc1[c]c(C(=O)O)no1 + [H]	515.3

**CC(=O)Oc1cnc([N+](=O)[O-])nc1**

bond	radicals formed	bond dissociation enthalpy (kJ/mol)
C-N	CC(=O)Oc1cn[c]nc1 + O=[N+][O-]	269.6
C-O	C[C]=O + [O]c1cnc([N+](=O)[O-])nc1	334.6
C-C	[CH3] + O=[C]Oc1cnc([N+](=O)[O-])nc1	408.9
C-H	[CH2]C(=O)Oc1cnc([N+](=O)[O-])nc1 + [H]	412.5
C-O	CC([O])=O + O=[N+]([O-])c1nc[c]cn1	423.6
C-H	CC(=O)Oc1[c]nc([N+](=O)[O-])nc1 + [H]	457.2

**CC(=O)Nc1nc2ccc(Br)cc2[nH]1**

bond	radicals formed	bond dissociation enthalpy (kJ/mol)
C-Br	CC(=O)Nc1nc2cc[c]cc2[nH]1 + [Br]	344.9
C-N	C[C]=O + [NH]c1nc2ccc(Br)cc2[nH]1	348.8
C-C	[CH3] + O=[C]Nc1nc2ccc(Br)cc2[nH]1	384.2
N-H	CC(=O)NC1=Nc2ccc(Br)cc2[N]1 + [H]	400.3
C-H	[CH2]C(=O)Nc1nc2ccc(Br)cc2[nH]1 + [H]	409.4
C-H	CC(=O)Nc1nc2c[c]c(Br)cc2[nH]1 + [H]	477.9
C-H	CC(=O)Nc1nc2[c]cc(Br)cc2[nH]1 + [H]	479.5
C-H	CC(=O)Nc1nc2ccc(Br)[c]c2[nH]1 + [H]	481.0
C-N	CC([NH])=O + Brc1ccc2n[c][nH]c2c1	509.1

**Nc1cccc(OCC2CC2)c1**

bond	radicals formed	bond dissociation enthalpy (kJ/mol)
C-O	Nc1cccc([O])c1 + [CH2]C1CC1	267.1
N-H	[NH]c1cccc(OCC2CC2)c1 + [H]	377.6
C-H	Nc1cccc(O[CH]C2CC2)c1 + [H]	395.2
C-C	[CH2]Oc1cccc(N)c1 + [CH]1CC1	405.7
C-O	Nc1c[c]ccc1 + [O]CC1CC1	424.1
C-N	[NH2] + [c]1cccc(OCC2CC2)c1	434.9
C-H	Nc1cccc(OC[C]2CC2)c1 + [H]	450.7
C-H	Nc1cccc(OCC2[CH]C2)c1 + [H]	456.6
C-H	Nc1c[c]cc(OCC2CC2)c1 + [H]	469.7
C-H	Nc1[c]c(OCC2CC2)ccc1 + [H]	474.5
C-H	Nc1cc[c]c(OCC2CC2)c1 + [H]	474.7
C-H	Nc1[c]ccc(OCC2CC2)c1 + [H]	477.6